Calculated electron affinities of radicals (isolated molecules, 298.15 K, ±2 kJ/mol):

| radical | anion | electron affinity (kJ/mol) |
| --- | --- | --- |
| C=CC(OC=N)c1ccc([NH])cc1 | C=CC(OC=N)c1ccc([NH-])cc1 | 184.1 |
| [C]#Cc1cc(CC)cc(N(C)C)n1 | [C-]#Cc1cc(CC)cc(N(C)C)n1 | 306.9 |
| COC(=O)[C](N)C(=O)OCC=O | COC(=O)[C-](N)C(=O)OCC=O | 193.7 |
| COC(=O)C([NH])C(=O)OCC=O | COC(=O)C([NH-])C(=O)OCC=O | 166.5 |
| COC(=O)C(N)C(=O)O[CH]C=O | COC(=O)C(N)C(=O)O[CH-]C=O | 221.9 |
| CSCOc1cccc([NH])c1 | CSCOc1cccc([NH-])c1 | 170.4 |